## Bonds broken and formed, calculated (isolated molecules, 298.15 K, bond dissociation enthalpies in kcal/mol, from a machine-learned potential, ±0.5 kcal/mol)

N#Cc1nccc(F)n1 + ClCl (chlorine) → Cl (hydrogen chloride) + N#Cc1ncc(Cl)c(F)n1: ΔH -24.5 kcal/mol
  broken: H-C in N#Cc1nccc(F)n1 117.1, Cl-Cl in ClCl (chlorine) 57.8
  formed: H-Cl in Cl (hydrogen chloride) 103.0, C-Cl in N#Cc1ncc(Cl)c(F)n1 96.4